## Conformers (computed, isolated molecules, atoms numbered as in the SMILES, hydrogens last, ±0.1 kcal/mol)

### c1ccc(NC[C@@H]2CC[C@@H](Cc3ccc[nH]3)C2)cc1

conformer: shape | ΔE (kcal/mol)
1: C3-C4-N5-C6 24°; C4-N5-C6-C7 63°; N5-C6-C7-C8 -176°; C9-C10-C11-C12 -179°; C10-C11-C12-C13 98° | 0.00
2: C3-C4-N5-C6 -163°; C4-N5-C6-C7 173°; N5-C6-C7-C8 -61°; C9-C10-C11-C12 177°; C10-C11-C12-C13 -112° | 0.04
3: C3-C4-N5-C6 157°; C4-N5-C6-C7 -63°; N5-C6-C7-C8 -59°; C9-C10-C11-C12 -62°; C10-C11-C12-C13 -93° | 0.16
4: C3-C4-N5-C6 -160°; C4-N5-C6-C7 172°; N5-C6-C7-C8 -61°; C9-C10-C11-C12 -62°; C10-C11-C12-C13 -90° | 0.23
5: C3-C4-N5-C6 -20°; C4-N5-C6-C7 -172°; N5-C6-C7-C8 -174°; C9-C10-C11-C12 179°; C10-C11-C12-C13 44° | 0.68

### c1ccc(NC[C@@H]2CC[C@H](Cc3ccc[nH]3)C2)cc1

1: C3-C4-N5-C6 -176°; C4-N5-C6-C7 90°; N5-C6-C7-C8 60°; C9-C10-C11-C12 -48°; C10-C11-C12-C13 94° | 0.00
2: C3-C4-N5-C6 -155°; C4-N5-C6-C7 62°; N5-C6-C7-C8 178°; C9-C10-C11-C12 -177°; C10-C11-C12-C13 113° | 1.92
3: C3-C4-N5-C6 26°; C4-N5-C6-C7 63°; N5-C6-C7-C8 177°; C9-C10-C11-C12 -176°; C10-C11-C12-C13 113° | 2.08
4: C3-C4-N5-C6 166°; C4-N5-C6-C7 -173°; N5-C6-C7-C8 -180°; C9-C10-C11-C12 61°; C10-C11-C12-C13 -108° | 2.09
5: C3-C4-N5-C6 -163°; C4-N5-C6-C7 172°; N5-C6-C7-C8 -63°; C9-C10-C11-C12 -178°; C10-C11-C12-C13 105° | 2.15

### c1ccc(NC[C@@H]2CCC[C@@H]3CCCCC[C@@H]32)cc1

1: C3-C4-N5-C6 -167°; C4-N5-C6-C7 -86°; N5-C6-C7-C8 -73°; C6 on C7 equatorial; C12 on C11 equatorial; C16 on C17 axial | 0.00
2: C3-C4-N5-C6 164°; C4-N5-C6-C7 -177°; N5-C6-C7-C8 -70°; C6 on C7 equatorial; C12 on C11 equatorial; C16 on C17 axial | 0.01
3: C3-C4-N5-C6 -18°; C4-N5-C6-C7 -177°; N5-C6-C7-C8 -178°; C6 on C7 equatorial; C12 on C11 equatorial; C16 on C17 axial | 1.04
4: C3-C4-N5-C6 -20°; C4-N5-C6-C7 -177°; N5-C6-C7-C8 -70°; C6 on C7 equatorial; C12 on C11 equatorial; C16 on C17 axial | 1.31
5: C3-C4-N5-C6 -166°; C4-N5-C6-C7 -88°; N5-C6-C7-C8 -70°; C6 on C7 equatorial; C12 on C11 equatorial; C16 on C17 axial | 1.41

### c1ccc(NC[C@@H]2CCC[C@H]3CCCCC[C@@H]32)cc1

1: C3-C4-N5-C6 -24°; C4-N5-C6-C7 -65°; N5-C6-C7-C8 -62°; C6 on C7 axial; C12 on C11 equatorial; C16 on C17 equatorial | 0.00
2: C3-C4-N5-C6 164°; C4-N5-C6-C7 -175°; N5-C6-C7-C8 -68°; C6 on C7 axial; C12 on C11 equatorial; C16 on C17 equatorial | 0.14
3: C3-C4-N5-C6 -165°; C4-N5-C6-C7 175°; N5-C6-C7-C8 -68°; C6 on C7 axial; C12 on C11 equatorial; C16 on C17 equatorial | 0.48
4: C3-C4-N5-C6 -149°; C4-N5-C6-C7 91°; N5-C6-C7-C8 -64°; C6 on C7 axial; C12 on C11 equatorial; C16 on C17 equatorial | 1.15
5: C3-C4-N5-C6 19°; C4-N5-C6-C7 171°; N5-C6-C7-C8 -177°; C6 on C7 axial; C12 on C11 equatorial; C16 on C17 equatorial | 1.73

### c1ccc(NC[C@@H]2CCC[C@H]3CCCCC[C@H]32)cc1

1: C3-C4-N5-C6 -154°; C4-N5-C6-C7 59°; N5-C6-C7-C8 -172°; C6 on C7 axial; C12 on C11 equatorial; C16 on C17 axial | 0.00
2: C3-C4-N5-C6 24°; C4-N5-C6-C7 62°; N5-C6-C7-C8 -170°; C6 on C7 axial; C12 on C11 equatorial; C16 on C17 axial | 0.01
3: C3-C4-N5-C6 -19°; C4-N5-C6-C7 -174°; N5-C6-C7-C8 -63°; C6 on C7 axial; C12 on C11 equatorial; C16 on C17 axial | 0.20
4: C3-C4-N5-C6 -17°; C4-N5-C6-C7 -173°; N5-C6-C7-C8 -164°; C6 on C7 axial; C12 on C11 equatorial; C16 on C17 axial | 0.58
5: C3-C4-N5-C6 -20°; C4-N5-C6-C7 -172°; N5-C6-C7-C8 -60°; C6 on C7 equatorial; C12 on C11 axial; C16 on C17 equatorial | 1.05

### c1ccc(NC[C@@H]2CCCC[C@@H]3COC[C@@H]32)cc1

1: C3-C4-N5-C6 25°; C4-N5-C6-C7 61°; N5-C6-C7-C8 -176° | 0.00
2: C3-C4-N5-C6 -14°; C4-N5-C6-C7 88°; N5-C6-C7-C8 -176° | 0.26
3: C3-C4-N5-C6 -20°; C4-N5-C6-C7 -177°; N5-C6-C7-C8 -67° | 0.47
4: C3-C4-N5-C6 -154°; C4-N5-C6-C7 58°; N5-C6-C7-C8 177° | 1.29
5: C3-C4-N5-C6 163°; C4-N5-C6-C7 -179°; N5-C6-C7-C8 -67° | 1.88